Electron affinities of radicals (calculated, isolated molecules, 298.15 K, ±0.5 kcal/mol)

| radical | anion | electron affinity (kcal/mol) |
| --- | --- | --- |
| C#CC1CCC[C]1S(C)(=O)=O | C#CC1CCC[C-]1S(C)(=O)=O | 43.9 |
| C#CC1CCCC1OC([CH2])=O | C#CC1CCCC1OC([CH2-])=O | 44.9 |
| C#CC1CCCC1S([CH2])(=O)=O | C#CC1CCCC1S([CH2-])(=O)=O | 54.5 |
| [C]#CC1CCCC1N(C)C | [C-]#CC1CCCC1N(C)C | 68.2 |
| [C]#CC1CCCC1Cc1ccccc1 | [C-]#CC1CCCC1Cc1ccccc1 | 72.4 |
| [C]#CC1CCCC1OC(C)=O | [C-]#CC1CCCC1OC(C)=O | 72.4 |
| [C]#CC1CCCC1S(C)(=O)=O | [C-]#CC1CCCC1S(C)(=O)=O | 80.6 |